## Calculated enthalpies of isomers (gas phase, 298.15 K)

### C9H9N5S (±3 kJ/mol)

isomer: relative enthalpy (kJ/mol)
N[C@H](/C=C/c1ccccn1)c1nnsn1: 52.4
c1ncc(N[C@H]2CCc3csnc32)nn1: 50.9
CNc1cnc(Sc2cnccn2)nc1: 9.9
C=CNc1cncnc1Nc1cnsc1: 0.0

### C10H14ClN (±2 kJ/mol)

C=Cc1ccc(Cl)n1C(C)(C)C: 118.4
CNC(C)(C)c1ccccc1Cl: 36.9
NCCCCc1ccc(Cl)cc1: 15.5
C[C@H](CN)Cc1ccc(Cl)cc1: 5.7
NCC[C@H](Cl)Cc1ccccc1: 1.9
CC(C)c1cc(Cl)cc(CN)c1: 1.6
N[C@H](CCl)CCc1ccccc1: 0.7
CC(C)[C@H](Cl)Cc1ccncc1: 0.0

### C13H11NO3 (±1.1 kJ/mol)

O=C(Cc1ccco1)O/N=C\c1ccccc1: 5.8
O=C(Cc1ccco1)O/N=C/c1ccccc1: 0.0

### C14H19N3O2S (±1.3 kJ/mol)

c1cc2c(nn1)N(C[C@H]1SCC[C@@H]3OCC[C@@H]13)COC2: 9.9
c1cc2c(nn1)N(C[C@H]1SCC[C@H]3OCC[C@H]31)COC2: 6.3
c1cc2c(nn1)N(C[C@H]1SCC[C@H]3OCC[C@@H]31)COC2: 0.9
c1cc2c(nn1)N(C[C@H]1SCC[C@@H]3OCC[C@H]13)COC2: 0.0

### C8H11NO2 (±0.9 kJ/mol)

CC(=O)C/C=C/OCCC#N: 6.7
CC(=O)C/C=C\OCCC#N: 0.0

### C18H22N4OS (±1.4 kJ/mol)

Sc1cncnc1C#C/C=N/[C@]12CCC[C@H]1[C@@H]1CCN[C@H]1OCC2: 24.1
Sc1cncnc1C#C/C=N/[C@]12CCC[C@H]1[C@H]1CCN[C@@H]1OCC2: 23.1
Sc1cncnc1C#C/C=N/[C@]12CCC[C@H]1[C@H]1CCN[C@H]1OCC2: 14.9
Sc1cncnc1C#C/C=N/[C@]12CCC[C@@H]1[C@H]1CCN[C@H]1OCC2: 0.0